Computed enthalpies of isomers of C12H14O2 (isolated molecules, 298.15 K, ±1 kJ/mol)

isomer                  relative enthalpy (kJ/mol)
O=C(/C=C\CCc1ccccc1)CO  4.5
O=C(/C=C/CCc1ccccc1)CO  0.0